# Enthalpies of isomers of C5H6N2S, computed (isolated molecules, 298.15 K, from a machine-learned potential, ±0.008 eV)

isomer          ΔH relative to the lowest isomer listed (eV)
N#CC/C=C/C=N/S  0.000
N#CC/C=C/C=N\S  0.048
N#CC/C=C\C=N\S  0.108
N#CC/C=C\C=N/S  0.163